Electron affinities of radicals, computed (gas phase, 298.15 K, from a machine-learned potential, ±0.02 eV)

radical: anion; electron affinity (eV)
CC(CCC(C)(C)C)O[O]: CC(CCC(C)(C)C)O[O-]; 1.336
[CH2]C(=O)Nc1cocc1Cc1ccccc1: [CH2-]C(=O)Nc1cocc1Cc1ccccc1; 1.831
[CH2]C(=O)NC1CCN(OC)C(=O)C1: [CH2-]C(=O)NC1CCN(OC)C(=O)C1; 1.859
C[C](C(=O)O)c1ccc(C)cc1: Cc1ccc([C-](C)C(=O)O)cc1; 2.134
CON1CCC(NC(C)=O)[CH]C1=O: CON1CCC(NC(C)=O)[CH-]C1=O; 2.152
[CH2]C(=O)Nc1nc(C(C)(C)C)cs1: [CH2-]C(=O)Nc1nc(C(C)(C)C)cs1; 2.240
[CH2]C(=O)SCC(=C)C: C=C(C)CSC([CH2-])=O; 2.275
N#C[CH][SiH2]C1CO1: N#C[CH-][SiH2]C1CO1; 2.462
[CH2]C(=O)Oc1cccnc1OP(=O)(OC)OC: [CH2-]C(=O)Oc1cccnc1OP(=O)(OC)OC; 2.475
CC(=O)[N]c1cocc1Cc1ccccc1: CC(=O)[N-]c1cocc1Cc1ccccc1; 2.704
CC(=O)[N]c1nc(C(C)(C)C)cs1: CC(=O)[N-]c1nc(C(C)(C)C)cs1; 2.991
CON1CCC([N]C(C)=O)CC1=O: CON1CCC([N-]C(C)=O)CC1=O; 3.131
Cc1ccc(C(C)C([O])=O)cc1: Cc1ccc(C(C)C(=O)[O-])cc1; 3.530